## Isomers (calculated, gas phase, 298.15 K)

### C9H14O4 (±0.6 kcal/mol)

isomer,ΔH relative to the lowest isomer listed (kcal/mol)
CC(C)(C)COC(=O)/C=C/C(=O)O,0.0
C=C[C@@H](CC)OC(=O)COC(C)=O,12.6
CC(=O)OC(=O)/C=C/[C@@H](O)C(C)C,12.7
CC(=O)OCOC(=O)CC1CCC1,16.6
O=C(O)C[C@@H](O)CC(=O)CC1CC1,18.1
O=C(CCCO)OC(=O)CC1CC1,23.4

### C7H10N2O (±0.2 kcal/mol)

isomer,ΔH relative to the lowest isomer listed (kcal/mol)
CCCC(=O)/N=C/CC#N,0.0
CCCC(=O)/N=C\CC#N,1.3

### C8H13NO (±0.2 kcal/mol)

isomer,ΔH relative to the lowest isomer listed (kcal/mol)
OC/C=C/C=N/C1CCC1,0.0
OC/C=C\C=N\C1CCC1,0.3
OC/C=C/C=N\C1CCC1,3.6
OC/C=C\C=N/C1CCC1,6.0

### C10H12O (±0.2 kcal/mol)

isomer,ΔH relative to the lowest isomer listed (kcal/mol)
c1coc([C@H]2[C@@H]3CCC[C@@H]32)c1,0.0
c1coc([C@@H]2[C@@H]3CCC[C@@H]32)c1,0.9

### C5H7F3N2O3 (±0.6 kcal/mol)

isomer,ΔH relative to the lowest isomer listed (kcal/mol)
NC(=O)COC(=O)NCC(F)(F)F,0.0
NC(=O)CNC(=O)OCC(F)(F)F,0.5
N=C(CC(N)=O)OCOC(F)(F)F,19.8
O=[N+]([O-])[C@@H]1CN(C(F)(F)F)CCO1,96.5
O=[N+]([O-])N1CCO[C@@H](C(F)(F)F)C1,109.9

### C4H7ClOS (±0.3 kcal/mol)

isomer,ΔH relative to the lowest isomer listed (kcal/mol)
CCC(=O)SCCl,0.0
CCSC(=O)CCl,1.4
CC(=O)[C@@H](Cl)CS,2.0
S[C@@H]1CO[C@H](Cl)C1,8.4
O=C[C@@H](CS)CCl,9.6
S[C@@H]1C[C@@H](Cl)CO1,10.3
CC(=S)OCCCl,10.6
O=CCSCCCl,11.5
COC(=S)CCCl,12.4
CS/C=C\[C@@H](O)Cl,18.2
OCCC(=S)CCl,19.3
CS/C=C/OCCl,28.2

### C13H24OS (±0.2 kcal/mol)

isomer,ΔH relative to the lowest isomer listed (kcal/mol)
CCO[C@@]12CCCCSC[C@H]1CCCC2,0.0
CCO[C@@]12CCCCSC[C@@H]1CCCC2,3.8

### C10H12O2S (±0.6 kcal/mol)

isomer,ΔH relative to the lowest isomer listed (kcal/mol)
C=C(C)c1cccc(S(C)(=O)=O)c1,0.0
CC(=O)Cc1ccc([S@@](C)=O)cc1,0.8
C=CS(=O)(=O)CCc1ccccc1,6.0